## Tautomeric equilibria (calculated, gas phase, 298.15 K, ±3 kJ/mol)

tautomer A: tautomer B; ΔH (A to B) (kJ/mol); ΔG (A to B) (kJ/mol)
- Oc1[nH]c(O)c(C2CC2)c1S: O=C1NC(=O)C(C2CC2)C1S; -124; -122
- O=C1NC(O)=C(S)C1C1CC1: O=C1NC(=O)C(C2CC2)C1S; -75; -74
- O=C1NC(O)C(=S)C1C1CC1: O=C1NC(=O)C(C2CC2)C1S; -97; -98
- O=C1N=C(O)C(C2CC2)C1S: O=C1NC(=O)C(C2CC2)C1S; -65; -66
- O=C1NC(O)=C(C2CC2)C1c1ccc(Cl)cc1: O=C1NC(=O)C(C2CC2)C1c1ccc(Cl)cc1; -88; -85
- OC1=NC(O)=C(C2CC2)C1c1ccc(Cl)cc1: O=C1NC(=O)C(C2CC2)C1c1ccc(Cl)cc1; -129; -128
- O=C1N=C(O)C(C2CC2)C1c1ccc(Cl)cc1: O=C1NC(=O)C(C2CC2)C1c1ccc(Cl)cc1; -66; -67
- Oc1[nH]c(O)c(C2CC2)c1-c1ccc(Cl)cc1: O=C1NC(=O)C(C2CC2)C1c1ccc(Cl)cc1; -125; -122
- O=C1NC(O)=C(B(O)O)C1C1CCC1: O=C1NC(=O)C(C2CCC2)C1B(O)O; -65; -66
- O=C1NC(O)=C(C2CCC2)C1B(O)O: O=C1NC(=O)C(C2CCC2)C1B(O)O; -95; -94
- OB(O)C1C(O)=NC(O)=C1C1CCC1: O=C1NC(=O)C(C2CCC2)C1B(O)O; -145; -143
- O=C1N=C(O)C(B(O)O)C1C1CCC1: O=C1NC(=O)C(C2CCC2)C1B(O)O; -87; -87
- O=C1NC(O)=C(C2CCC2)C1c1ccccc1: O=C1NC(=O)C(C2CCC2)C1c1ccccc1; -96; -93
- Oc1[nH]c(O)c(C2CCC2)c1-c1ccccc1: O=C1NC(=O)C(C2CCC2)C1c1ccccc1; -135; -132
- OC1=NC(O)=C(c2ccccc2)C1C1CCC1: O=C1NC(=O)C(C2CCC2)C1c1ccccc1; -116; -117
- O=C1N=C(O)C(c2ccccc2)C1C1CCC1: O=C1NC(=O)C(C2CCC2)C1c1ccccc1; -66; -66
- O=C1N=C(O)C(OC(F)(F)F)C1C1CO1: O=C1NC(=O)C(C2CO2)C1OC(F)(F)F; -65; -65
- OC1=NC(O)=C(C2CO2)C1OC(F)(F)F: O=C1NC(=O)C(C2CO2)C1OC(F)(F)F; -126; -125
- Oc1[nH]c(O)c(C2CO2)c1OC(F)(F)F: O=C1NC(=O)C(C2CO2)C1OC(F)(F)F; -124; -120
- O=C1N=C(O)C(C2CO2)C1OC(F)(F)F: O=C1NC(=O)C(C2CO2)C1OC(F)(F)F; -67; -68
- O=C1NC(O)=C(CF)C1CCl: O=C1NC(=O)C(CCl)C1CF; -92; -90
- OC1=NC(O)=C(CCl)C1CF: O=C1NC(=O)C(CCl)C1CF; -132; -130
- Oc1[nH]c(O)c(CCl)c1CF: O=C1NC(=O)C(CCl)C1CF; -143; -137
- O=C1N=C(O)C(CCl)C1CF: O=C1NC(=O)C(CCl)C1CF; -68; -69